Calculated isomers of C13H13ClO3 (gas phase, 298.15 K, ±0.012 eV)

{"isomer": "C=C(CO/C=C\\OC(C)=O)c1ccc(Cl)cc1", "delta_h_relative_to_the_lowest_isomer_listed_ev": 0.000}
{"isomer": "C=C(CO/C=C/OC(C)=O)c1ccc(Cl)cc1", "delta_h_relative_to_the_lowest_isomer_listed_ev": 0.095}